**Calculated geometry (gas phase, Å, at the energy minimum)**

O=C(Cc1ccc(Cl)cc1)/N=C/C1CCC1, C13H14ClNO

Rotational constants (GHz): 0.563, 0.353, 0.246

30
C13H14ClNO
C -1.910 1.871 0.314
C -0.200 -0.355 -3.131
H 1.525 1.942 -0.551
H -2.216 -0.571 0.732
N -1.099 1.101 1.169
C -0.560 -1.060 2.103
H 1.342 -2.605 3.174
C 1.146 -0.516 -2.832
C -1.128 2.512 -0.819
H 0.661 -1.590 0.363
C -1.379 -0.134 1.286
H -0.672 -1.004 -3.854
C 0.698 -0.540 2.820
H 0.615 -0.314 3.879
H -1.970 0.775 -2.721
C -0.311 1.487 -1.560
C -0.920 0.647 -2.492
H 2.457 -1.763 2.083
H -1.846 3.004 -1.471
Cl 2.051 -1.763 -3.621
C 1.421 -1.840 2.403
H -1.208 -1.625 2.777
H 2.826 0.172 -1.695
O -3.092 2.043 0.490
C 1.041 1.305 -1.279
H 1.092 0.329 2.297
C 1.777 0.309 -1.911
H -0.021 -3.045 1.125
C 0.352 -2.040 1.307
H -0.474 3.268 -0.384

O=C(Cc1ccc(Cl)cc1)/N=C/S, C9H8ClNOS

Rotational constants (GHz): 0.923, 0.309, 0.256

21
C9H8ClNOS
C -0.444 1.811 -0.210
H 2.477 -1.192 1.878
H -0.431 2.356 0.734
C 0.637 0.760 -0.216
C 2.096 -0.775 0.958
O -2.519 1.339 -1.323
C -2.818 -0.697 0.440
C 1.136 0.282 -1.427
C -1.801 1.166 -0.367
C 1.124 0.218 0.972
C 2.108 -0.710 -1.458
H -0.312 2.510 -1.032
H 0.737 0.573 1.918
H 2.500 -1.076 -2.395
C 2.579 -1.230 -0.260
S -3.431 -1.817 1.610
H 0.764 0.693 -2.357
N -2.156 0.349 0.742
H -3.051 -0.968 -0.590
Cl 3.792 -2.465 -0.288
H -2.987 -1.128 2.670

O=C(Cc1ccc([N+](=O)[O-])cc1)/N=C\B(O)O, C9H9BN2O5

Rotational constants (GHz): 0.833, 0.314, 0.281

26
C9H9BN2O5
H 2.472 -0.809 -1.868
C 1.800 0.023 -1.672
C -0.725 0.128 -1.655
C 0.383 -1.466 -0.229
N 1.822 2.112 -0.421
C 2.414 0.860 -0.567
H -0.716 0.980 3.031
H -0.676 0.912 -2.398
H -0.914 -2.649 1.028
O 3.352 0.483 0.107
H 0.674 3.408 0.584
B 0.703 1.430 1.794
H 1.294 -1.918 0.140
N -3.291 -1.698 0.333
H -2.881 0.169 -1.504
C -1.959 -0.275 -1.163
C 0.452 -0.462 -1.197
C -1.991 -1.271 -0.201
O 1.565 0.529 2.317
H 1.691 0.629 -2.569
O -0.544 1.580 2.301
C -0.841 -1.879 0.278
O -3.291 -2.560 1.200
O -4.292 -1.163 -0.119
C 1.080 2.397 0.584
H 2.419 0.510 1.869

O=C(Cc1ccc([N+](=O)[O-])cc1)/N=C/[N+](=O)[O-], C9H7N3O5

Rotational constants (GHz): 0.679, 0.277, 0.224

24
C9H7N3O5
N -1.426 0.694 -3.439
O 1.104 -2.339 2.449
C 1.139 -1.199 2.074
C -0.018 1.367 -1.541
H -1.449 -0.644 1.738
C 0.585 -1.307 -1.024
C -0.831 -0.065 2.418
H 0.819 -2.343 -0.819
C -0.255 -0.989 -2.081
C -0.540 0.347 -2.319
C 0.823 1.031 -0.488
H 2.701 -1.470 0.684
C 2.006 -0.678 0.949
H 1.242 1.812 0.131
N -1.622 1.005 3.084
O -2.815 0.986 2.808
O -1.053 1.786 3.816
O -1.668 1.877 -3.622
H -0.267 2.393 -1.765
O -1.863 -0.224 -4.117
N 0.378 -0.180 2.701
H -0.685 -1.747 -2.716
H 2.560 0.190 1.302
C 1.134 -0.303 -0.224

O=C(Cc1ccc([N+](=O)[O-])cc1)/N=C/[SiH3], C9H10N2O3Si

Rotational constants (GHz): 0.787, 0.294, 0.241

25
C9H10N2O3Si
H -1.398 -0.640 1.553
C -0.058 -2.373 -1.002
O -1.635 -3.579 -2.173
H 2.093 0.108 2.469
H 2.675 -0.872 0.264
C 1.277 -2.023 -0.877
H -2.101 2.417 -2.035
O 2.035 2.483 1.639
C 1.086 1.741 1.581
C 1.091 0.318 2.104
Si -1.823 3.239 -0.843
C 1.639 -1.158 0.147
H -2.884 3.085 0.162
H -2.060 -2.199 -0.276
H -1.675 4.647 -1.256
C 0.682 -0.656 1.031
C -0.196 2.656 -0.100
N -0.451 -3.289 -2.080
C -0.653 -1.031 0.875
H 0.741 2.735 -0.665
H 0.390 0.271 2.938
C -1.034 -1.894 -0.143
O 0.429 -3.705 -2.819
N -0.175 2.144 1.073
H 2.002 -2.424 -1.566